## Conformers, calculated (isolated molecules, atoms numbered as in the SMILES, hydrogens last, ±0.004 eV)

### Fc1ccc(OCc2cccc(S)c2)c(CNc2cnnnc2)n1

conformer	shape	ΔE (eV)
1	C4-C5-O6-C7 -7°; C5-O6-C7-C8 74°; O6-C7-C8-C9 -155°; C11-C12-S13-H32 -178°; C5-C15-C16-N17 53°	0.000
2	C4-C5-O6-C7 -5°; C5-O6-C7-C8 -67°; O6-C7-C8-C9 157°; C11-C12-S13-H32 -5°; C5-C15-C16-N17 -59°	0.081
3	C4-C5-O6-C7 29°; C5-O6-C7-C8 148°; O6-C7-C8-C9 -127°; C11-C12-S13-H32 -175°; C5-C15-C16-N17 46°	0.104
4	C4-C5-O6-C7 28°; C5-O6-C7-C8 69°; O6-C7-C8-C9 72°; C11-C12-S13-H32 -9°; C5-C15-C16-N17 62°	0.124
5	C4-C5-O6-C7 2°; C5-O6-C7-C8 70°; O6-C7-C8-C9 -151°; C11-C12-S13-H32 -1°; C5-C15-C16-N17 -61°	0.134

### Fc1ccc(Oc2ccc3[nH]nnc3n2)c(OC(F)(F)F)c1

conformer	shape	ΔE (eV)
1	C4-C5-O6-C7 -112°; C5-O6-C7-C8 -171°; C5-C16-O17-C18 101°; C16-O17-C18-F19 66°	0.000
2	C4-C5-O6-C7 -114°; C5-O6-C7-C8 -172°; C5-C16-O17-C18 -146°; C16-O17-C18-F19 -76°	0.011
3	C4-C5-O6-C7 111°; C5-O6-C7-C8 173°; C5-C16-O17-C18 172°; C16-O17-C18-F19 65°	0.017
4	C4-C5-O6-C7 110°; C5-O6-C7-C8 174°; C5-C16-O17-C18 -175°; C16-O17-C18-F19 59°	0.021
5	C4-C5-O6-C7 -105°; C5-O6-C7-C8 -174°; C5-C16-O17-C18 70°; C16-O17-C18-F19 12°	0.072

### Fc1cccc(/C=C/C2CCCC2)c1

conformer	shape	ΔE (eV)
1	C5-C6-C7-C8 -172°; C7-C8-C9-C10 121°	0.000
2	C5-C6-C7-C8 -166°; C7-C8-C9-C10 122°	0.036
3	C5-C6-C7-C8 14°; C7-C8-C9-C10 113°	0.052
4	C5-C6-C7-C8 -171°; C7-C8-C9-C10 5°	0.084

### Fc1cccc(/C=C\C2CCCC2)c1

conformer	shape	ΔE (eV)
1	C5-C6-C7-C8 141°; C7-C8-C9-C10 112°	0.000
2	C5-C6-C7-C8 -43°; C7-C8-C9-C10 113°	0.005
3	C5-C6-C7-C8 -143°; C7-C8-C9-C10 140°	0.044
4	C5-C6-C7-C8 140°; C7-C8-C9-C10 177°	0.099

### Fc1cccc(/C=C/NC[C@@H]2CC[C@@H]3C[C@@H]3[C@@H]3CC[C@H]23)c1

conformer	shape	ΔE (eV)
1	C5-C6-C7-C8 -174°; C7-C8-N9-C10 11°; C8-N9-C10-C11 70°; N9-C10-C11-C12 -166°	0.000
2	C5-C6-C7-C8 166°; C7-C8-N9-C10 -13°; C8-N9-C10-C11 -168°; N9-C10-C11-C12 -162°	0.027
3	C5-C6-C7-C8 164°; C7-C8-N9-C10 10°; C8-N9-C10-C11 71°; N9-C10-C11-C12 -179°	0.041
4	C5-C6-C7-C8 7°; C7-C8-N9-C10 -152°; C8-N9-C10-C11 62°; N9-C10-C11-C12 -168°	0.044
5	C5-C6-C7-C8 19°; C7-C8-N9-C10 -10°; C8-N9-C10-C11 178°; N9-C10-C11-C12 -65°	0.053

### Fc1cccc(/C=C/NC[C@@H]2CC[C@@H]3C[C@@H]3[C@H]3CC[C@@H]23)c1

conformer	shape	ΔE (eV)
1	C5-C6-C7-C8 -8°; C7-C8-N9-C10 13°; C8-N9-C10-C11 70°; N9-C10-C11-C12 -171°	0.000
2	C5-C6-C7-C8 10°; C7-C8-N9-C10 12°; C8-N9-C10-C11 -179°; N9-C10-C11-C12 -62°	0.014
3	C5-C6-C7-C8 -19°; C7-C8-N9-C10 10°; C8-N9-C10-C11 179°; N9-C10-C11-C12 64°	0.018
4	C5-C6-C7-C8 -164°; C7-C8-N9-C10 -154°; C8-N9-C10-C11 79°; N9-C10-C11-C12 64°	0.024
5	C5-C6-C7-C8 -6°; C7-C8-N9-C10 -157°; C8-N9-C10-C11 82°; N9-C10-C11-C12 65°	0.031